## Geometry and vibrations (computed, isolated molecules, Å, at the energy minimum)

### CN(C(=O)[C@@H]1CC[C@@H]2C[C@@H](P(C)C)NC[C@@H]21)c1ccccc1CN, C19H30N3OP

54
C19H30N3OP
H 1.748 1.979 -3.966
H 1.289 -2.643 1.247
C 0.343 -2.507 0.728
H -4.408 -1.575 2.926
N -0.281 0.614 2.709
C -0.125 -1.050 0.906
H 4.924 -0.236 -3.478
H -2.032 -1.324 3.203
H -0.561 1.565 4.542
C -2.722 0.585 2.566
C -0.005 -1.425 -1.449
C 1.756 0.048 -0.430
C -1.495 1.118 2.152
C 0.255 1.319 3.864
H -4.085 -1.757 4.504
N -4.092 -1.082 3.752
H 0.735 1.061 -5.101
H -0.312 0.548 -0.586
C 0.456 -0.392 2.145
H -2.580 3.531 0.034
H 2.376 -0.791 -0.083
H 3.059 0.840 -1.763
H 1.540 -2.897 -1.048
C -1.446 2.178 1.254
C -3.843 2.186 1.135
H 4.821 0.754 -4.929
H -4.763 2.596 0.744
H 0.005 -0.311 -3.281
C 0.593 -1.107 -2.817
C 0.495 -2.721 -0.794
H 0.533 -1.981 -3.469
P 2.678 -0.250 -4.423
N 2.116 0.477 -1.782
H 0.974 0.674 4.358
H 2.243 1.771 -5.664
H 0.753 2.243 3.566
H 2.666 -1.482 -2.387
C -2.622 2.712 0.737
C 1.759 1.293 -4.812
O 1.536 -0.725 2.611
H -0.374 -3.198 1.169
C 4.308 0.493 -4.004
H -1.092 -1.497 -1.556
C 2.043 -0.636 -2.724
H -0.066 -3.584 -1.152
H -4.842 0.738 2.374
H -0.482 2.574 0.963
H 4.223 1.398 -3.400
C 0.286 -0.345 -0.402
H 1.936 0.877 0.257
H -2.370 -0.212 4.508
C -3.891 1.133 2.045
H -1.214 -1.014 0.957
C -2.744 -0.564 3.544

Harmonic vibrations (cm^-1): 14, 25, 31, 40, 57, 63, 68, 72, 90, 93, 121, 149, 152, 167, 178, 198, 205, 214, 229, 250, 256, 275, 277, 308, 316, 331, 350, 360, 369, 405, 424, 470, 475, 500, 524, 577, 585, 594, 605, 634, 683, 687, 725, 739, 749, 773, 774, 790, 800, 807, 823, 836, 854, 857, 883, 885, 895, 906, 924, 932, 965, 968, 976, 996, 1003, 1012, 1014, 1020, 1054, 1059, 1068, 1077, 1084, 1099, 1117, 1126, 1143, 1149, 1158, 1160, 1174, 1181, 1190, 1218, 1231, 1241, 1251, 1260, 1281, 1294, 1295, 1302, 1305, 1310, 1311, 1324, 1333, 1340, 1346, 1352, 1360, 1364, 1378, 1396, 1418, 1425, 1427, 1452, 1465, 1467, 1475, 1480, 1485, 1487, 1494, 1500, 1500, 1501, 1505, 1520, 1522, 1533, 1626, 1650, 1662, 1713, 2910, 2971, 2994, 3014, 3023, 3032, 3033, 3035, 3054, 3056, 3058, 3064, 3068, 3077, 3078, 3096, 3103, 3107, 3122, 3122, 3124, 3131, 3164, 3180, 3189, 3204, 3212, 3505, 3532, 3594
Zero-point energy: 1237.1 kJ/mol
Entropy at 298.15 K (vibrations below 60 cm^-1 counted as 60): 709.6 J/(mol K)
Rotational constants (GHz): 0.404, 0.116, 0.109

### CN(C(=O)[C@@H]1CC[C@@H]2C[C@@H](P(C)C)NC[C@H]21)c1ccccc1CN, C19H30N3OP

54
C19H30N3OP
C 1.994 2.381 1.232
H 0.546 -1.448 -2.445
H 3.671 -3.170 1.718
H -2.477 -1.325 2.447
C 1.790 4.861 0.056
H -0.780 4.326 -0.341
H -2.021 -4.225 -1.818
H -3.643 -1.152 1.138
H -0.826 1.291 1.873
H -0.286 -4.215 -2.201
H 2.325 0.045 -1.793
C -1.594 -0.810 0.517
C -1.870 -1.811 -0.584
O -2.924 -1.796 -1.205
C -0.258 1.032 -0.748
C 2.739 -3.080 1.178
H 2.655 -0.476 -3.295
C -2.732 -0.739 1.565
H 0.599 0.731 -0.141
H -0.573 -3.735 1.478
H -1.928 3.539 1.772
C 1.552 -3.519 1.756
H 2.915 2.694 1.725
P 0.856 3.826 1.251
H 1.787 -2.591 -2.921
C 0.351 -2.828 -0.221
N -0.181 2.476 -1.008
C -1.811 2.911 0.886
H -3.827 1.144 1.457
C -1.524 0.619 -0.023
C -1.712 1.444 1.241
H 1.587 1.541 1.792
H -1.386 -3.021 -2.934
H 3.643 -2.172 -0.550
H -0.166 0.528 -1.711
H -2.959 0.951 2.975
H -2.695 3.057 0.256
H 1.263 5.799 -0.113
H 1.912 4.336 -0.893
C 1.553 -1.800 -2.203
C -0.557 3.354 0.109
C 0.363 -3.400 1.051
H -2.393 0.783 -0.673
H -0.777 2.688 -1.798
N -0.888 -2.703 -0.915
N 2.584 -0.774 -2.332
H 2.771 5.095 0.468
C -2.906 0.764 1.903
C 1.540 -2.392 -0.815
C 2.729 -2.527 -0.095
H 1.552 -3.956 2.745
H 2.229 2.071 0.213
H -0.648 -1.027 1.011
C -1.161 -3.594 -2.036

Harmonic vibrations (cm^-1): 8, 11, 25, 46, 53, 62, 71, 87, 105, 115, 116, 152, 161, 190, 200, 209, 221, 230, 240, 254, 267, 285, 297, 310, 315, 338, 355, 370, 384, 410, 430, 461, 470, 494, 519, 545, 578, 589, 593, 625, 675, 700, 704, 722, 748, 753, 757, 772, 788, 795, 824, 832, 846, 864, 880, 896, 908, 914, 932, 968, 971, 973, 977, 980, 995, 1007, 1008, 1030, 1057, 1061, 1069, 1076, 1092, 1101, 1123, 1138, 1147, 1150, 1159, 1168, 1173, 1182, 1186, 1201, 1221, 1234, 1252, 1255, 1284, 1288, 1295, 1302, 1304, 1311, 1318, 1328, 1331, 1341, 1344, 1351, 1363, 1365, 1386, 1406, 1410, 1423, 1435, 1464, 1472, 1473, 1480, 1484, 1485, 1487, 1488, 1491, 1492, 1502, 1512, 1513, 1514, 1535, 1624, 1648, 1661, 1710, 2975, 3003, 3010, 3013, 3024, 3026, 3029, 3038, 3044, 3045, 3050, 3061, 3072, 3081, 3086, 3098, 3112, 3114, 3115, 3122, 3124, 3128, 3149, 3180, 3190, 3202, 3211, 3496, 3513, 3585
Zero-point energy: 1238.0 kJ/mol
Entropy at 298.15 K (vibrations below 60 cm^-1 counted as 60): 698.8 J/(mol K)
Rotational constants (GHz): 0.301, 0.165, 0.137

### CN(C(=O)[C@@H]1CCCCN1)c1ncncn1, C10H15N5O

31
C10H15N5O
C -0.944 0.345 0.211
C -0.879 0.647 -1.279
H -3.018 0.887 0.423
C 0.464 0.697 -3.321
H -2.836 1.385 2.887
C 0.379 0.296 2.224
N 0.494 -1.885 -0.782
C -2.062 1.127 0.886
H 1.343 1.331 -3.234
H -1.896 2.196 0.734
N 2.612 -2.951 -0.905
H 1.369 0.521 2.619
C 1.361 -2.831 -0.458
H -0.694 0.730 4.046
N 0.147 0.071 -2.037
O -1.635 1.443 -1.792
H 0.592 1.587 0.674
H -0.397 1.285 -3.613
H -2.345 -0.256 2.508
C 0.972 -0.958 -1.621
H -1.132 -0.723 0.331
N 2.189 -0.989 -2.172
N 0.376 0.601 0.793
H 0.227 -0.783 2.322
H 1.012 -3.593 0.227
C -0.703 1.040 3.000
H -0.479 2.111 2.979
C 2.950 -2.001 -1.772
H 0.663 -0.073 -4.060
C -2.074 0.796 2.376
H 3.945 -2.053 -2.196

Harmonic vibrations (cm^-1): 38, 46, 70, 85, 116, 130, 161, 183, 249, 273, 299, 312, 343, 369, 409, 434, 457, 464, 528, 541, 585, 670, 707, 735, 798, 815, 830, 839, 868, 904, 937, 953, 959, 984, 1008, 1029, 1043, 1073, 1084, 1100, 1141, 1153, 1168, 1177, 1178, 1186, 1193, 1239, 1262, 1291, 1295, 1327, 1352, 1369, 1373, 1386, 1390, 1399, 1417, 1427, 1438, 1478, 1490, 1491, 1499, 1502, 1505, 1507, 1523, 1590, 1619, 1747, 3018, 3022, 3026, 3042, 3070, 3075, 3078, 3083, 3090, 3101, 3145, 3186, 3189, 3193, 3470
Zero-point energy: 683.8 kJ/mol
Entropy at 298.15 K (vibrations below 60 cm^-1 counted as 60): 498.5 J/(mol K)
Rotational constants (GHz): 0.851, 0.418, 0.313

### CN(C(=O)[C@@H]1CCCSC1)[C@@H]1CC[C@@H]1CN, C12H22N2OS

38
C12H22N2OS
H 3.366 -1.346 -0.191
C -1.080 -2.192 -0.920
H -0.703 -0.680 0.540
H 0.899 3.104 -1.621
H 3.343 -0.031 1.656
H -2.923 -0.228 -1.495
H 2.217 1.921 -1.644
C -2.508 -0.154 -0.488
H 2.488 2.257 2.669
C -3.371 -2.670 0.054
N 2.482 -0.884 -0.028
H 0.922 -0.151 2.004
H -3.821 -2.734 -0.939
H -1.494 -3.053 1.014
H 3.141 1.127 0.355
H 1.849 3.119 0.452
O -0.132 -0.185 -2.598
H 2.135 -0.600 -0.935
H -2.511 0.898 -0.202
C -1.089 -0.732 -0.477
C 1.361 0.702 1.488
H 0.887 1.775 -2.800
C 2.669 0.269 0.852
H -1.459 -2.251 -1.941
C 0.396 1.477 0.545
S -3.596 -0.990 0.683
H -0.615 1.394 0.943
H 0.329 3.635 1.200
H -3.941 -3.313 0.723
C 1.006 2.796 1.057
C -0.236 0.108 -1.414
C -1.907 -3.081 0.004
H 0.784 2.061 3.117
H -1.845 -4.114 -0.344
C 1.142 2.057 -1.784
H -0.048 -2.544 -0.943
C 1.495 2.015 2.296
N 0.369 1.216 -0.886

Harmonic vibrations (cm^-1): 36, 41, 54, 73, 103, 129, 144, 166, 182, 202, 232, 253, 273, 278, 290, 294, 331, 355, 370, 410, 419, 470, 513, 524, 631, 681, 706, 724, 767, 811, 817, 831, 843, 850, 876, 899, 908, 949, 954, 961, 971, 1009, 1018, 1046, 1066, 1080, 1090, 1097, 1104, 1120, 1140, 1154, 1164, 1184, 1217, 1223, 1234, 1257, 1266, 1267, 1279, 1292, 1294, 1318, 1321, 1326, 1332, 1358, 1378, 1380, 1385, 1402, 1430, 1439, 1455, 1469, 1471, 1486, 1488, 1498, 1503, 1507, 1520, 1526, 1663, 1708, 2976, 3025, 3029, 3037, 3041, 3048, 3064, 3066, 3070, 3076, 3083, 3085, 3090, 3096, 3104, 3106, 3107, 3124, 3145, 3171, 3513, 3596
Zero-point energy: 884.9 kJ/mol
Entropy at 298.15 K (vibrations below 60 cm^-1 counted as 60): 545.8 J/(mol K)
Rotational constants (GHz): 0.727, 0.303, 0.288

### CN(C(=O)[C@@H]1CCCSC1)[C@@H]1CC[C@H]1CN, C12H22N2OS

38
C12H22N2OS
C -0.303 1.478 -1.842
C -1.123 -3.080 2.546
C 1.234 3.376 -3.020
C -2.386 -0.761 2.429
H 1.523 2.834 -0.298
O 0.526 1.038 1.156
H 1.441 0.225 -1.843
H -2.095 -2.153 0.825
H -1.724 -3.983 2.480
H 0.098 -1.239 -1.896
H 1.132 -3.272 2.279
H 2.895 2.027 -2.916
H -1.586 0.877 1.525
H -1.915 -0.544 3.398
H -0.968 -2.827 3.594
H 0.310 -0.929 2.233
H -1.041 0.684 -1.965
C 2.404 2.758 -2.270
C 0.599 0.337 0.149
C 0.981 0.962 -1.184
H -0.703 -2.447 -0.916
H 0.137 -3.670 0.865
N -2.487 0.410 1.561
H -0.751 2.242 -1.204
H 1.560 3.838 -3.951
C 0.206 -3.047 1.755
H 3.135 3.541 -2.052
C -0.096 -1.567 1.451
C 1.977 2.098 -0.963
S -0.009 2.152 -3.488
H -3.393 -1.128 2.636
C 0.193 -1.833 -0.995
N 0.301 -0.990 0.182
H 0.754 4.147 -2.412
H 1.055 -2.493 -1.098
H 2.853 1.709 -0.442
C -1.589 -1.844 1.743
H -3.144 1.074 1.947

Harmonic vibrations (cm^-1): 23, 37, 63, 87, 104, 132, 141, 163, 178, 209, 218, 230, 240, 288, 329, 344, 356, 363, 381, 401, 424, 453, 492, 562, 634, 671, 684, 706, 772, 806, 810, 823, 842, 880, 891, 895, 935, 944, 952, 959, 978, 1015, 1030, 1064, 1068, 1079, 1105, 1105, 1116, 1130, 1146, 1149, 1168, 1188, 1216, 1229, 1236, 1256, 1258, 1265, 1270, 1280, 1293, 1311, 1314, 1326, 1336, 1358, 1369, 1384, 1386, 1412, 1438, 1459, 1465, 1471, 1484, 1486, 1490, 1500, 1507, 1512, 1519, 1534, 1668, 1690, 2965, 3028, 3038, 3039, 3044, 3048, 3049, 3063, 3066, 3070, 3073, 3075, 3097, 3103, 3104, 3105, 3108, 3124, 3137, 3176, 3473, 3574
Zero-point energy: 885.5 kJ/mol
Entropy at 298.15 K (vibrations below 60 cm^-1 counted as 60): 543.8 J/(mol K)
Rotational constants (GHz): 0.990, 0.237, 0.228

### CN(C(=O)[C@@H]1CCCSC1)[C@H]1CC[C@@H]1CN, C12H22N2OS

38
C12H22N2OS
H 1.571 1.081 -2.456
H -0.015 2.208 -4.190
H -0.655 -3.367 1.028
C -0.490 2.496 -1.330
H 0.320 3.134 -1.679
H 1.733 -2.820 0.417
H -0.944 2.984 -0.469
C -0.067 -2.896 1.816
C 2.115 0.450 2.178
H 1.990 -2.210 2.065
C 0.047 1.118 -0.955
H -1.595 0.916 1.569
N -2.185 0.340 2.157
H -0.015 -3.563 2.672
H -1.020 -0.437 -3.042
H 0.339 -0.251 -4.145
C -0.804 1.536 -3.846
H 2.247 1.515 2.337
H 1.157 -0.510 -1.846
C 1.262 -2.328 1.265
H -3.140 0.614 1.967
C 0.498 -1.014 0.999
C -1.982 -1.075 1.851
H 1.718 -0.009 3.081
H 0.024 -1.099 0.024
C 1.058 1.269 0.175
C 0.732 0.448 -2.153
H -2.614 -1.659 2.523
C -0.209 0.234 -3.334
H -1.481 1.358 -4.681
N 1.176 0.258 1.085
S -1.781 2.388 -2.588
H 3.087 0.010 1.953
C -0.536 -1.446 2.067
H -0.215 -1.114 3.056
H -0.804 0.510 -0.645
H -2.263 -1.351 0.824
O 1.743 2.281 0.248

Harmonic vibrations (cm^-1): 15, 42, 47, 74, 100, 103, 127, 134, 173, 187, 198, 233, 261, 271, 277, 314, 350, 364, 388, 393, 412, 455, 464, 521, 604, 686, 692, 728, 771, 800, 821, 829, 840, 844, 882, 909, 927, 942, 949, 964, 975, 1013, 1018, 1060, 1067, 1081, 1087, 1102, 1118, 1130, 1140, 1152, 1171, 1185, 1212, 1224, 1234, 1248, 1256, 1260, 1265, 1278, 1294, 1312, 1315, 1326, 1327, 1363, 1376, 1383, 1387, 1401, 1440, 1447, 1468, 1470, 1472, 1484, 1491, 1500, 1502, 1512, 1520, 1532, 1658, 1703, 2952, 3024, 3028, 3038, 3040, 3054, 3057, 3062, 3066, 3068, 3069, 3074, 3078, 3109, 3113, 3114, 3122, 3128, 3140, 3171, 3502, 3589
Zero-point energy: 883.1 kJ/mol
Entropy at 298.15 K (vibrations below 60 cm^-1 counted as 60): 554.6 J/(mol K)
Rotational constants (GHz): 0.688, 0.293, 0.274